**Calculated geometry (gas phase, Å, at the energy minimum)**

15
C5H7NO2
O 1.213 -0.316 -2.477
O -0.916 0.722 2.051
C 1.334 -0.761 -1.351
H -1.073 2.447 0.840
H 0.705 -0.705 0.790
H 2.771 -2.131 -1.793
C -0.240 0.800 -0.323
N 2.166 -1.801 -1.064
C 0.579 -0.240 -0.180
H -2.384 -0.361 0.965
H -0.336 1.259 -1.301
C -2.162 0.622 1.361
H 2.359 -2.062 -0.117
H -2.982 1.163 1.815
C -1.034 1.365 0.784

Structure: NC(=O)/C=C/[C@H]1CO1

16
C5H7NO3
C -0.971 0.424 -0.706
C 0.600 0.677 1.212
O 1.358 -1.504 -1.303
H 1.353 -1.156 -0.386
H 1.405 1.203 3.000
H -1.916 -1.422 -1.173
N 0.808 1.511 2.254
H 0.312 2.376 2.344
C -0.962 -1.073 -0.789
C -0.305 1.195 0.163
H -0.432 2.269 0.115
C 0.109 -1.555 -1.767
O 1.151 -0.421 1.161
O -0.148 -1.940 -2.875
H -0.773 -1.513 0.189
H -1.588 0.929 -1.439

Structure: NC(=O)/C=C\CC(=O)O